**Tautomeric equilibria (computed, isolated molecules, 298.15 K, ±2 kJ/mol)**

tautomer A: tautomer B | ΔH (A to B) (kJ/mol) | ΔG (A to B) (kJ/mol)
- CP(C)COC(S)=CCc1ccccc1: CP(C)COC(=S)CCc1ccccc1 | -67.4 | -64.1
- CP(C)COC(S)=Cc1ccco1: CP(C)COC(=S)Cc1ccco1 | -49.9 | -46.8
- CS(=O)(=O)C=C(S)OCC1CC1: CS(=O)(=O)CC(=S)OCC1CC1 | -50.2 | -50.1